**Calculated tautomeric equilibria (isolated molecules, 298.15 K, machine-learned potential, ±0.018 eV)**

tautomer A: tautomer B, ΔH (A to B) (eV), ΔG (A to B) (eV)
CSc1cccc(S)n1: CSc1cccc(=S)[nH]1, 0.222, 0.230